## Calculated reaction enthalpies from bond strengths (isolated molecules, 298.15 K, bond dissociation enthalpies in kcal/mol, ±0.6 kcal/mol)

CS(=O)(=O)OCc1ccc(N)cc1 + C → COS(C)(=O)=O + Cc1ccc(N)cc1; broken O-C in CS(=O)(=O)OCc1ccc(N)cc1 76.6, C-H in C 104.7; formed O-C in COS(C)(=O)=O 85.9, C-H in Cc1ccc(N)cc1 88.3; ΔH 181.3 - 174.2 = 7.1 kcal/mol